# Isomers, calculated (isolated molecules, 298.15 K)

## C12H14O4S (±0.7 kcal/mol)

{"isomer": "COc1ccc([C@@H](C=O)/C=C/S(C)(=O)=O)cc1", "enthalpy_above_the_lowest_of_these_kcal_per_mol": 32.3}
{"isomer": "COc1ccc(CC(=O)C(=O)C[S@@](C)=O)cc1", "enthalpy_above_the_lowest_of_these_kcal_per_mol": 27.7}
{"isomer": "C[S@@](=O)CC(=O)OC(=O)CCc1ccccc1", "enthalpy_above_the_lowest_of_these_kcal_per_mol": 0.0}

## C3H5N3OS2 (±0.4 kcal/mol)

{"isomer": "CSc1nsnc1NO", "enthalpy_above_the_lowest_of_these_kcal_per_mol": 11.9}
{"isomer": "OCCSc1nnns1", "enthalpy_above_the_lowest_of_these_kcal_per_mol": 8.8}
{"isomer": "C[S@@](=O)NC(=S)NC#N", "enthalpy_above_the_lowest_of_these_kcal_per_mol": 0.0}

## C11H20O2 (±0.2 kcal/mol)

{"isomer": "OCC[C@@H]1CC[C@@H]2CCOC[C@H]2C1", "enthalpy_above_the_lowest_of_these_kcal_per_mol": 5.7}
{"isomer": "OCC[C@@H]1CC[C@H]2CCOC[C@H]2C1", "enthalpy_above_the_lowest_of_these_kcal_per_mol": 3.9}
{"isomer": "OCC[C@@H]1CC[C@@H]2CCOC[C@@H]2C1", "enthalpy_above_the_lowest_of_these_kcal_per_mol": 2.1}
{"isomer": "OCC[C@@H]1CC[C@H]2CCOC[C@@H]2C1", "enthalpy_above_the_lowest_of_these_kcal_per_mol": 0.0}

## C7H13ClO2Si (±0.2 kcal/mol)

{"isomer": "C[Si](C)(C)CC(=O)/C=C(/O)Cl", "enthalpy_above_the_lowest_of_these_kcal_per_mol": 12.9}
{"isomer": "C[Si](C)(C)CC(=O)/C=C(\\O)Cl", "enthalpy_above_the_lowest_of_these_kcal_per_mol": 0.0}

## C13H21NOS (±0.3 kcal/mol)

{"isomer": "C=C[C@@H]1CCC[C@]2(NC(C)=O)SCCC[C@H]12", "enthalpy_above_the_lowest_of_these_kcal_per_mol": 5.2}
{"isomer": "C=C[C@@H]1CCC[C@@]2(NC(C)=O)SCCC[C@H]12", "enthalpy_above_the_lowest_of_these_kcal_per_mol": 3.4}
{"isomer": "C=C[C@@H]1CCC[C@]2(NC(C)=O)SCCC[C@@H]12", "enthalpy_above_the_lowest_of_these_kcal_per_mol": 1.8}
{"isomer": "C=C[C@@H]1CCC[C@@]2(NC(C)=O)SCCC[C@@H]12", "enthalpy_above_the_lowest_of_these_kcal_per_mol": 0.0}

## C9H20BNO4SSi (±0.3 kcal/mol)

{"isomer": "C[Si](C)(C)C(=O)OB(O)[C@@H]1N[C@@H](CO)CCS1", "enthalpy_above_the_lowest_of_these_kcal_per_mol": 3.4}
{"isomer": "C[Si](C)(C)C(=O)OB(O)[C@@H]1N[C@H](CO)CCS1", "enthalpy_above_the_lowest_of_these_kcal_per_mol": 0.0}